Enthalpies of homolysis of CC(C)CC(=O)CC=O, calculated (isolated molecules, 298.15 K, ±2 kJ/mol)

bond: radicals formed; enthalpy of homolysis (kJ/mol)
- C-C: CC(C)C[C]=O + [CH2]C=O; 313
- C-C: [CH2]C(=O)CC(C)C + [CH]=O (formyl radical); 319
- C-C: C[CH]C (isopropyl radical) + [CH2]C(=O)CC=O; 344
- C-C: [CH2]C(C)C + O=[C]CC=O; 355
- C-C: [CH3] (methyl radical) + C[CH]CC(=O)CC=O; 369
- C-H: CC(C)CC(=O)C[C]=O + [H] (hydrogen atom); 372
- C-H: CC(C)CC(=O)[CH]C=O + [H] (hydrogen atom); 375
- C-H: CC(C)[CH]C(=O)CC=O + [H] (hydrogen atom); 382
- C-H: C[C](C)CC(=O)CC=O + [H] (hydrogen atom); 405
- C-H: [CH2]C(C)CC(=O)CC=O + [H] (hydrogen atom); 426